## Electron affinities of radicals (calculated, isolated molecules, 298.15 K, from a machine-learned potential, ±2 kJ/mol)

radical	anion	electron affinity (kJ/mol)
COC(=O)C1=C(N(C)C[N+](=O)[O-])[N]c2ncccc21	COC(=O)c1c(N(C)C[N+](=O)[O-])[n-]c2ncccc12	323.5
[C]#CCC=NN	[C-]#CCC=NN	319.6
C#CCC=N[NH]	C#CCC=N[NH-]	157.7
C[Si](C)(C)C(=O)[CH]c1ccncc1	C[Si](C)(C)C(=O)[CH-]c1ccncc1	259.4
[CH2]C(=O)C1CCCC1Cc1ccccc1	[CH2-]C(=O)C1CCCC1Cc1ccccc1	197.0
CC(=O)[C]1CCCC1Cc1ccccc1	CC(=O)[C-]1CCCC1Cc1ccccc1	162.9